Conformers, calculated (gas phase, atoms numbered as in the SMILES, hydrogens last, machine-learned potential, ±0.1 kcal/mol)

O[C@@H](CCc1ccccc1)C1CCC1:

conformer: shape, ΔE (kcal/mol)
1: H15-O1-C2-C3 -177°; O1-C2-C3-C4 -60°; C2-C3-C4-C5 -61°; C3-C4-C5-C6 102°; O1-C2-C11-C12 66°, 0.00
2: H15-O1-C2-C3 59°; O1-C2-C3-C4 -79°; C2-C3-C4-C5 59°; C3-C4-C5-C6 72°; O1-C2-C11-C12 62°, 1.08
3: H15-O1-C2-C3 83°; O1-C2-C3-C4 -55°; C2-C3-C4-C5 -54°; C3-C4-C5-C6 111°; O1-C2-C11-C12 -52°, 1.08
4: H15-O1-C2-C3 -69°; O1-C2-C3-C4 -59°; C2-C3-C4-C5 178°; C3-C4-C5-C6 89°; O1-C2-C11-C12 63°, 1.53
5: H15-O1-C2-C3 -179°; O1-C2-C3-C4 56°; C2-C3-C4-C5 75°; C3-C4-C5-C6 -120°; O1-C2-C11-C12 69°, 1.59

O[C@@H](CCl)C(F)F:

1: H8-O1-C2-C3 54°; O1-C2-C3-Cl4 -63°; O1-C2-C5-F6 -72°, 0.00
2: H8-O1-C2-C3 -47°; O1-C2-C3-Cl4 58°; O1-C2-C5-F6 -180°, 0.25
3: H8-O1-C2-C3 -50°; O1-C2-C3-Cl4 50°; O1-C2-C5-F6 -65°, 1.12
4: H8-O1-C2-C3 171°; O1-C2-C3-Cl4 -69°; O1-C2-C5-F6 178°, 1.21
5: H8-O1-C2-C3 -177°; O1-C2-C3-Cl4 -167°; O1-C2-C5-F6 172°, 2.30